Enthalpies of isomers, computed (gas phase, 298.15 K)

C6H13NO2S (±0.009 eV):

isomer	ΔH relative to the lowest isomer listed (eV)
CN(C)/C=C/CS(C)(=O)=O	0.000
CN(C)/C=C\CS(C)(=O)=O	0.180

C13H14BrN3O3 (±0.013 eV):

isomer	ΔH relative to the lowest isomer listed (eV)
CC(=O)N[C@@]1(C(=O)Oc2cc(Br)ncn2)CC[C@H]2C[C@H]21	0.006
CC(=O)N[C@@]1(C(=O)Oc2cc(Br)ncn2)CC[C@@H]2C[C@@H]21	0.000

C13H10N2O3 (±0.03 eV):

isomer	ΔH relative to the lowest isomer listed (eV)
CC(=O)Cc1cccc(C#Cc2ncno2)c1O	2.379
CC#Cc1cc2cnc(O)nc2c(C(=O)O)c1C	0.000
O=C(O)c1cnncc1C(=O)Cc1ccccc1	0.585
O=Cc1cc(C(=O)CC(=O)c2ccccc2)[nH]n1	0.462
COc1cc(Oc2ccc3occc3c2)ncn1	0.486
O=C(Nc1ccccc1)c1ccc([N+](=O)[O-])cc1	1.938

C13H13N5 (±0.012 eV):

isomer	ΔH relative to the lowest isomer listed (eV)
C(=N\[C@@H]1NCNc2ncncc21)/c1ccccc1	0.000
C(=N/[C@@H]1NCNc2ncncc21)/c1ccccc1	0.227